Acidities, calculated (gas phase, 298.15 K, machine-learned potential, ±0.02 eV)

CC(=O)CC=NCc1ccccc1:

ion formed                atom  deprotonation enthalpy (eV)
CC(=O)[CH-]C=NCc1ccccc1   C     14.873
[CH2-]C(=O)CC=NCc1ccccc1  C     15.586

FCNc1cccc(F)c1:

ion formed         atom  deprotonation enthalpy (eV)
FC[N-]c1cccc(F)c1  N     15.300

C#Cc1cccc2cc(C#N)[nH]c12:

ion formed                   atom  deprotonation enthalpy (eV)
C#Cc1cccc2cc(C#N)[n-]c12     N     14.400
[C-]#Cc1cccc2cc(C#N)[nH]c12  C     15.556

CC(C)c1cccc(S)n1:

ion formed           atom  deprotonation enthalpy (eV)
CC(C)c1cccc([S-])n1  S     14.727

CCC1COC(C=O)C1:

ion formed         atom  deprotonation enthalpy (eV)
CCC1CO[C-](C=O)C1  C     15.889